## Bond strengths, calculated (gas phase, 298.15 K, some bonds left out, from a machine-learned potential, ±0.4 kcal/mol)

### CC(=O)CCCOO

bond: radicals formed; bond dissociation enthalpy (kcal/mol)
C-C: methyl radical ([CH3]) + O=[C]CCCOO; 86.8
C-C: acetyl radical (C[C]=O) + [CH2]CCOO; 87.9
C-C: [CH2]C(C)=O + [CH2]COO; 89.1
C-O: [CH2]CCC(C)=O + [O]O; 74.6
O-O: CC(=O)CCC[O] + hydroxyl radical ([OH]); 47.1
C-H: [CH2]C(=O)CCCOO + hydrogen atom ([H]); 96.7
C-H: CC(=O)[CH]CCOO + hydrogen atom ([H]); 91.8
C-H: CC(=O)C[CH]COO + hydrogen atom ([H]); 100.1
O-H: CC(=O)CCCO[O] + hydrogen atom ([H]); 88.2

### CC(=O)OCCOO

C-C: methyl radical ([CH3]) + O=[C]OCCOO; 96.2
C-O: acetyl radical (C[C]=O) + [O]CCOO; 103.9
C-O: CC([O])=O + [CH2]COO; 93.2
C-O: [CH2]COC(C)=O + [O]O; 74.5
O-O: CC(=O)OCC[O] + hydroxyl radical ([OH]); 48.6
C-H: [CH2]C(=O)OCCOO + hydrogen atom ([H]); 98.7
C-H: CC(=O)O[CH]COO + hydrogen atom ([H]); 101.8
O-H: CC(=O)OCCO[O] + hydrogen atom ([H]); 89.8

### CC(Br)OO

C-O: C[CH]Br + [O]O; 72.7
O-O: CC([O])Br + hydroxyl radical ([OH]); 45.3
C-H: [CH2]C(Br)OO + hydrogen atom ([H]); 100.9
O-H: CC(Br)O[O] + hydrogen atom ([H]); 90.8

### CC(C#N)OO

C-O: C[CH]C#N + [O]O; 59.6
O-O: CC([O])C#N + hydroxyl radical ([OH]); 46.4
C-H: [CH2]C(C#N)OO + hydrogen atom ([H]); 103.6
O-H: CC(C#N)O[O] + hydrogen atom ([H]); 88.7

### CC(C)(C)CCOO

C-C: methyl radical ([CH3]) + C[C](C)CCOO; 85.9
C-C: tert-butyl radical (C[C](C)C) + [CH2]COO; 86.2
C-O: [CH2]CC(C)(C)C + [O]O; 69.1
O-O: CC(C)(C)CC[O] + hydroxyl radical ([OH]); 43.8
C-H: CC(C)(C)[CH]COO + hydrogen atom ([H]); 99.0
O-H: CC(C)(C)CCO[O] + hydrogen atom ([H]); 84.8

### CC(C=O)OO

C-C: methyl radical ([CH3]) + O=C[CH]OO; 75.4
C-O: C[CH]C=O + [O]O; 60.8
O-O: CC([O])C=O + hydroxyl radical ([OH]); 45.1
C-H: [CH2]C(C=O)OO + hydrogen atom ([H]); 102.9
C-H: CC([C]=O)OO + hydrogen atom ([H]); 89.4
O-H: CC(C=O)O[O] + hydrogen atom ([H]); 87.6

### CC(CC#N)OO

C-C: [CH2]C(C)OO + [C]#N; 122.1
C-O: C[CH]CC#N + [O]O; 72.5
O-O: CC([O])CC#N + hydroxyl radical ([OH]); 46.0
C-H: [CH2]C(CC#N)OO + hydrogen atom ([H]); 103.4
C-H: CC([CH]C#N)OO + hydrogen atom ([H]); 94.4
O-H: CC(CC#N)O[O] + hydrogen atom ([H]); 86.7

### CC(CC(=O)O)OO

C-C: [CH2]C(C)OO + O=[C]O; 94.8
C-O: CC(C[C]=O)OO + hydroxyl radical ([OH]); 110.4
C-O: C[CH]CC(=O)O + [O]O; 72.4
O-O: CC([O])CC(=O)O + hydroxyl radical ([OH]); 46.7
C-H: [CH2]C(CC(=O)O)OO + hydrogen atom ([H]); 103.4
C-H: CC([CH]C(=O)O)OO + hydrogen atom ([H]); 96.7
O-H: CC(CC([O])=O)OO + hydrogen atom ([H]); 110.6
O-H: CC(CC(=O)O)O[O] + hydrogen atom ([H]); 86.4